Distorted molecules, computed forces (eV/Å, ±0.009) and positions (Å). Atoms in the order of the SMILES, hydrogens last

CC(C)(C)/C=C/C=C/C=C/CN

Energy above the relaxed shape: 5.745 eV

atom Fx Fy Fz x y z
C1 -7.175 -7.129 1.117 -1.779 0.719 3.132
C2 2.697 3.480 3.724 -0.795 -0.382 3.068
C3 -0.840 -1.128 1.791 0.215 0.247 4.228
C4 3.515 0.180 4.466 -1.321 -1.705 3.510
C5 1.312 -0.916 1.729 -0.015 -0.496 1.839
C6 -8.571 3.907 5.947 -0.148 0.135 0.685
C7 4.441 0.185 -12.081 0.462 -0.163 -0.371
C8 1.270 -1.742 4.213 0.230 0.470 -1.691
C9 -3.269 3.697 -5.339 1.138 0.191 -2.754
C10 -1.832 0.310 5.270 0.849 0.828 -4.083
C11 3.995 -0.494 -0.377 1.519 0.614 -5.321
N12 0.451 -3.715 -3.271 0.581 0.201 -6.325
H13 2.309 6.699 -2.548 -1.665 1.608 2.835
H14 0.252 1.003 0.692 -2.574 0.305 2.402
H15 1.860 -1.039 -1.317 -2.459 0.888 4.086
H16 -0.869 -1.575 0.292 0.712 1.245 3.971
H17 1.175 0.134 0.135 0.906 -0.569 4.359
H18 0.972 0.341 -3.315 -0.306 0.263 5.374
H19 -0.363 -0.179 -0.836 -1.749 -1.557 4.527
H20 -2.483 -1.840 -2.170 -1.983 -1.969 2.805
H21 -1.565 1.226 -1.226 -0.462 -2.465 3.769
H22 -0.369 0.051 -0.349 0.859 -1.152 1.981
H23 3.128 -1.784 0.318 -1.193 0.859 0.573
H24 0.182 -0.281 0.577 1.275 -0.868 -0.444
H25 0.488 -0.271 -0.772 -0.588 1.203 -1.667
H26 0.815 -0.952 0.618 1.980 -0.436 -2.762
H27 1.100 -1.297 0.648 -0.015 1.581 -4.185
H28 -0.928 1.244 -1.220 2.344 -0.168 -5.010
H29 -0.627 -1.446 0.647 2.034 1.575 -5.707
H30 -1.812 1.134 3.302 1.148 -0.093 -7.297
H31 0.738 2.198 -0.664 0.186 -0.766 -6.018

CP(C)CC=C=Cc1ccc([N+](=O)[O-])cc1

Energy above the relaxed shape: 2.213 eV

atom Fx Fy Fz x y z
C1 1.406 -0.793 -1.979 -0.768 4.798 0.042
P2 -0.691 -1.428 1.297 -1.784 3.337 -0.153
C3 -0.554 -0.254 -0.340 -0.748 2.312 -1.293
C4 2.583 -0.441 -3.166 -1.321 2.485 1.559
C5 2.074 -1.093 0.065 -1.829 1.084 1.623
C6 0.494 -0.285 0.459 -1.050 0.005 1.730
C7 -2.080 2.054 -3.037 -0.233 -1.059 1.952
C8 2.474 -1.355 3.969 0.284 -1.866 0.808
C9 -2.713 2.320 -1.966 0.203 -1.518 -0.479
C10 2.129 -2.060 -3.548 0.707 -2.307 -1.461
C11 -3.119 4.483 2.056 1.545 -3.439 -1.149
N12 -2.139 0.135 1.325 2.134 -4.160 -2.171
O13 4.821 -5.771 3.297 2.701 -5.113 -1.863
O14 -1.801 3.112 -6.175 1.850 -4.005 -3.283
C15 3.359 -3.412 -2.989 1.666 -3.760 0.218
C16 -3.638 3.724 3.740 1.158 -3.008 1.149
H17 -0.119 0.189 -0.314 -0.815 5.372 -0.873
H18 0.369 -0.098 0.211 0.275 4.536 0.162
H19 -0.884 1.259 1.902 -1.046 5.427 0.805
H20 0.351 1.006 0.132 -1.225 1.308 -1.450
H21 0.080 -0.395 0.372 -0.750 2.855 -2.258
H22 0.020 0.069 0.067 0.280 2.163 -0.960
H23 -0.647 0.995 1.211 -1.638 3.079 2.356
H24 -1.754 -0.086 0.494 -0.163 2.490 1.498
H25 -1.407 -0.182 0.043 -2.856 0.927 1.477
H26 0.508 -0.804 1.454 -0.080 -1.302 2.951
H27 0.967 -1.099 0.613 -0.445 -0.643 -0.803
H28 0.338 -0.285 2.342 0.546 -2.087 -2.595
H29 -0.571 0.655 -0.089 2.315 -4.627 0.457
H30 0.148 -0.159 -1.448 1.246 -3.184 2.257

CC(=O)OCOC[N+](=O)[O-]

Energy above the relaxed shape: 1.086 eV

atom Fx Fy Fz x y z
C1 -6.654 -0.152 -0.340 0.883 -2.160 2.161
C2 -1.689 3.716 0.710 0.326 -1.024 1.308
O3 2.446 -3.205 0.212 -0.734 -0.328 1.402
O4 1.193 -0.351 -1.013 1.276 -0.582 0.500
C5 1.181 -2.145 0.510 0.951 0.513 -0.399
O6 -2.340 1.424 -0.568 0.126 0.005 -1.367
C7 1.390 -1.893 -3.168 -1.157 0.656 -1.361
N8 1.335 1.374 1.169 -1.089 2.053 -2.022
O9 -1.444 -1.774 -0.014 -0.004 2.690 -2.044
O10 -0.213 -0.524 -0.223 -2.156 2.548 -2.323
H11 0.365 -0.326 0.232 0.899 -3.024 1.512
H12 3.061 0.784 1.162 1.746 -1.913 2.613
H13 1.740 -0.300 -1.258 0.034 -2.269 2.957
H14 0.146 0.141 0.050 1.898 0.796 -0.830
H15 -0.791 1.663 0.671 0.510 1.225 0.213
H16 0.594 0.787 0.227 -1.817 0.026 -2.003
H17 -0.320 0.778 1.641 -1.600 0.685 -0.416

C=C[C@H](CC)S/C=C/CC(=O)O

Energy above the relaxed shape: 10.312 eV

atom Fx Fy Fz x y z
C1 0.047 0.157 -1.108 -2.770 1.269 0.174
C2 -5.676 -3.410 1.724 -1.483 1.810 0.348
C3 -1.015 -0.416 3.330 -0.499 1.324 1.281
C4 -8.621 2.127 -1.021 0.189 2.414 2.263
C5 -1.060 -17.720 -9.457 0.907 1.971 3.421
S6 4.642 -1.497 -1.775 0.779 0.768 0.344
C7 -1.096 7.150 4.626 0.269 -0.656 -0.652
C8 5.783 -6.582 -3.329 1.058 -1.562 -0.918
C9 -3.656 -3.139 2.787 0.461 -2.539 -1.934
C10 14.894 12.254 10.308 1.209 -3.010 -3.118
O11 -7.399 -2.537 0.297 2.617 -2.571 -3.216
O12 -6.401 -11.217 -12.415 0.709 -3.687 -3.853
H13 2.003 -1.256 2.572 -3.487 1.712 -0.725
H14 1.160 2.481 -1.223 -3.189 0.305 0.748
H15 1.065 3.441 -2.694 -1.173 2.548 -0.230
H16 0.464 1.078 0.054 -0.944 0.456 1.848
H17 2.522 -0.647 -2.253 -0.922 2.832 2.902
H18 0.390 -1.688 1.194 0.442 3.356 1.647
H19 1.410 0.069 1.042 1.759 1.543 2.908
H20 3.233 13.811 11.078 1.025 2.645 3.907
H21 0.392 3.048 -1.500 0.498 0.953 4.002
H22 -3.176 -0.472 -1.728 -0.621 -0.300 -0.965
H23 -3.204 0.595 -0.422 2.222 -1.727 -0.640
H24 2.832 0.027 -0.073 -0.712 -2.326 -2.132
H25 1.415 2.776 -1.953 0.130 -3.663 -1.245
H26 -0.950 1.571 1.939 1.283 -4.127 -4.595